Calculated forces (±0.2 kcal/mol/Å), one bond to hydrogen stretched or pressed. Atoms in the order of the SMILES, hydrogens last

molecule	bond	relaxed length (Å)	length (Å)	force on H, away from its neighbour (kcal/mol/Å)	energy above the relaxed shape (kcal/mol)
CN(C)CC[N+](C)(C)[O-]	C5–H19	1.091	0.960	146.1	8.4
CC(=O)CCOC(=O)/C=C\[SiH3]	C4–H15	1.090	1.199	-61.1	3.7
[N-]=[N+]=CC(=O)Cc1cccs1	C10–H17	1.076	0.947	157.9	9.0
C=C(/C=C/CC(=O)O)S(C)(=O)=O	C4–H16	1.081	1.405	-111.6	24.2
NCSC(=O)CB(O)O	C6–H14	1.095	1.313	-88.3	11.8
COC[C@H]1CC[C@@H](C(F)F)C1	C1–H14	1.086	1.194	-61.8	3.7
CC(=O)NCC(=O)SCC(F)(F)F	N4–H17	1.005	1.105	-77.9	4.4